## Calculated isomers of C13H13F3N4O2 (isolated molecules, 298.15 K, ±0.9 kcal/mol)

{"isomer": "CCC(=O)Nc1cnc2c(CN)c(OC(F)(F)F)ccc2n1", "delta_h_relative_to_the_lowest_isomer_listed_kcal_per_mol": 0.0}
{"isomer": "CC(=O)NC(C)(C)c1cc2ncnnc2cc1OC(F)(F)F", "delta_h_relative_to_the_lowest_isomer_listed_kcal_per_mol": 27.1}
{"isomer": "CN(C)c1cnnc(CO[C@@H]2[C@H](C#N)[C@H]2C(F)(F)F)c1C=O", "delta_h_relative_to_the_lowest_isomer_listed_kcal_per_mol": 93.4}